# Calculated conformers (gas phase, atoms numbered as in the SMILES, hydrogens last, from a machine-learned potential, ±0.1 kcal/mol)

## C=C(C)[C@H]1C=C[C@H](c2ccc(OC)cc2)C=C1

conformer  shape                                                      energy above the lowest (kcal/mol)
1          C1-C2-C4-C5 118°; C6-C7-C8-C9 -63°; C10-C11-O12-C13 -179°  0.00
2          C1-C2-C4-C5 118°; C6-C7-C8-C9 118°; C10-C11-O12-C13 -180°  0.11
3          C1-C2-C4-C5 116°; C6-C7-C8-C9 102°; C10-C11-O12-C13 -180°  0.21
4          C1-C2-C4-C5 -23°; C6-C7-C8-C9 119°; C10-C11-O12-C13 180°   1.28

## C=C[C@H]1C=C[C@H](C(=O)O)C=C1

conformer  shape                                                    energy above the lowest (kcal/mol)
1          C1-C2-C3-C4 117°; C5-C6-C7-O8 -122°; C6-C7-O9-H19 -180°  0.00
2          C1-C2-C3-C4 -10°; C5-C6-C7-O8 -3°; C6-C7-O9-H19 180°     0.67
3          C1-C2-C3-C4 118°; C5-C6-C7-O8 118°; C6-C7-O9-H19 0°      2.90
4          C1-C2-C3-C4 -112°; C5-C6-C7-O8 118°; C6-C7-O9-H19 0°     3.64
5          C1-C2-C3-C4 118°; C5-C6-C7-O8 -9°; C6-C7-O9-H19 -1°      5.52

## C=C[C@H]1C=C[C@H](C2CCC2)C=C1

conformer  shape                               energy above the lowest (kcal/mol)
1          C1-C2-C3-C4 118°; C5-C6-C7-C8 65°   0.00
2          C1-C2-C3-C4 -12°; C5-C6-C7-C8 65°   0.76
3          C1-C2-C3-C4 118°; C5-C6-C7-C8 -70°  0.77
4          C1-C2-C3-C4 118°; C5-C6-C7-C8 -74°  1.28
5          C1-C2-C3-C4 118°; C5-C6-C7-C8 167°  1.28

## C=C[C@H]1C=C[C@@H](CCO)C=C1

conformer  shape                                                                   energy above the lowest (kcal/mol)
1          C1-C2-C3-C4 119°; C5-C6-C7-C8 62°; C6-C7-C8-O9 73°; C7-C8-O9-H23 -60°   0.00
2          C1-C2-C3-C4 -111°; C5-C6-C7-C8 67°; C6-C7-C8-O9 -71°; C7-C8-O9-H23 66°  0.37
3          C1-C2-C3-C4 118°; C5-C6-C7-C8 63°; C6-C7-C8-O9 180°; C7-C8-O9-H23 178°  1.30
4          C1-C2-C3-C4 118°; C5-C6-C7-C8 -171°; C6-C7-C8-O9 58°; C7-C8-O9-H23 65°  1.43
5          C1-C2-C3-C4 118°; C5-C6-C7-C8 64°; C6-C7-C8-O9 179°; C7-C8-O9-H23 63°   1.49